# Computed conformers (gas phase, atoms numbered as in the SMILES, hydrogens last, machine-learned potential, ±0.4 kJ/mol)

## C#Cc1nc2c(s1)N[C@H](C(=O)Oc1nn[nH]c1[C@@H](C)F)C[C@H]2O

| conformer | shape | relative energy (kJ/mol) |
| --- | --- | --- |
| 1 | N8-C9-C10-O11 -148°; C9-C10-O12-C13 178°; C10-O12-C13-N14 -129°; N16-C17-C18-C19 -124°; C21-C22-O23-H35 169° | 0.0 |
| 2 | N8-C9-C10-O11 -132°; C9-C10-O12-C13 180°; C10-O12-C13-N14 -133°; N16-C17-C18-C19 -126°; C21-C22-O23-H35 170° | 3.0 |
| 3 | N8-C9-C10-O11 19°; C9-C10-O12-C13 -180°; C10-O12-C13-N14 -132°; N16-C17-C18-C19 -127°; C21-C22-O23-H35 169° | 3.5 |
| 4 | N8-C9-C10-O11 21°; C9-C10-O12-C13 178°; C10-O12-C13-N14 -132°; N16-C17-C18-C19 -126°; C21-C22-O23-H35 169° | 3.6 |
| 5 | N8-C9-C10-O11 8°; C9-C10-O12-C13 175°; C10-O12-C13-N14 -132°; N16-C17-C18-C19 -126°; C21-C22-O23-H35 163° | 6.9 |

## F/C=C/C=N/Cc1ccccc1

| conformer | shape | relative energy (kJ/mol) |
| --- | --- | --- |
| 1 | C2-C3-C4-N5 179°; C4-N5-C6-C7 -121°; N5-C6-C7-C8 -49° | 0.0 |
| 2 | C2-C3-C4-N5 -180°; C4-N5-C6-C7 -125°; N5-C6-C7-C8 167° | 0.5 |
| 3 | C2-C3-C4-N5 -5°; C4-N5-C6-C7 -121°; N5-C6-C7-C8 -51° | 8.8 |

## F/C=C/C=N\Cc1ccccc1

| conformer | shape | relative energy (kJ/mol) |
| --- | --- | --- |
| 1 | C2-C3-C4-N5 -178°; C4-N5-C6-C7 -80°; N5-C6-C7-C8 143° | 0.0 |
| 2 | C2-C3-C4-N5 179°; C4-N5-C6-C7 87°; N5-C6-C7-C8 -125° | 0.2 |
| 3 | C2-C3-C4-N5 180°; C4-N5-C6-C7 180°; N5-C6-C7-C8 180° | 0.2 |
| 4 | C2-C3-C4-N5 179°; C4-N5-C6-C7 91°; N5-C6-C7-C8 57° | 0.3 |

## F/C=C\C=N\Cc1ccccc1

| conformer | shape | relative energy (kJ/mol) |
| --- | --- | --- |
| 1 | C2-C3-C4-N5 -179°; C4-N5-C6-C7 120°; N5-C6-C7-C8 -127° | 0.0 |
| 2 | C2-C3-C4-N5 -180°; C4-N5-C6-C7 -123°; N5-C6-C7-C8 -40° | 0.1 |
| 3 | C2-C3-C4-N5 179°; C4-N5-C6-C7 -126°; N5-C6-C7-C8 -43° | 0.1 |
| 4 | C2-C3-C4-N5 179°; C4-N5-C6-C7 -125°; N5-C6-C7-C8 10° | 0.7 |
| 5 | C2-C3-C4-N5 4°; C4-N5-C6-C7 -123°; N5-C6-C7-C8 -38° | 17.3 |

## OCCCOCOCCCl

| conformer | shape | relative energy (kJ/mol) |
| --- | --- | --- |
| 1 | H11-O1-C2-C3 66°; O1-C2-C3-C4 62°; C2-C3-C4-O5 64°; C3-C4-O5-C6 -171°; C4-O5-C6-O7 -66° | 0.0 |
| 2 | H11-O1-C2-C3 179°; O1-C2-C3-C4 176°; C2-C3-C4-O5 63°; C3-C4-O5-C6 175°; C4-O5-C6-O7 69° | 2.1 |
| 3 | H11-O1-C2-C3 54°; O1-C2-C3-C4 59°; C2-C3-C4-O5 -179°; C3-C4-O5-C6 167°; C4-O5-C6-O7 -67° | 2.4 |
| 4 | H11-O1-C2-C3 68°; O1-C2-C3-C4 62°; C2-C3-C4-O5 66°; C3-C4-O5-C6 -169°; C4-O5-C6-O7 -66° | 3.7 |
| 5 | H11-O1-C2-C3 173°; O1-C2-C3-C4 176°; C2-C3-C4-O5 61°; C3-C4-O5-C6 177°; C4-O5-C6-O7 -68° | 5.6 |

## C=C(CO/C=C\CCO)C(C)=O

| conformer | shape | relative energy (kJ/mol) |
| --- | --- | --- |
| 1 | C1-C2-C3-O4 -3°; C2-C3-O4-C5 -78°; C3-O4-C5-C6 178°; C5-C6-C7-C8 -85°; C6-C7-C8-O9 60° | 0.0 |
| 2 | C1-C2-C3-O4 -1°; C2-C3-O4-C5 178°; C3-O4-C5-C6 -175°; C5-C6-C7-C8 1°; C6-C7-C8-O9 -68° | 2.6 |
| 3 | C1-C2-C3-O4 1°; C2-C3-O4-C5 -176°; C3-O4-C5-C6 -169°; C5-C6-C7-C8 -79°; C6-C7-C8-O9 -60° | 6.4 |
| 4 | C1-C2-C3-O4 0°; C2-C3-O4-C5 177°; C3-O4-C5-C6 168°; C5-C6-C7-C8 85°; C6-C7-C8-O9 -177° | 8.2 |
| 5 | C1-C2-C3-O4 84°; C2-C3-O4-C5 75°; C3-O4-C5-C6 -148°; C5-C6-C7-C8 17°; C6-C7-C8-O9 -76° | 9.3 |